# Enthalpies of homolysis (calculated, isolated molecules, 298.15 K, some bonds left out, ±2 kJ/mol)

## C#CCC(=O)NCO

bond: radicals formed; enthalpy of homolysis (kJ/mol)
C-C: C#C[CH2] + O=[C]NCO; 328.0
C-H: C#C[CH]C(=O)NCO + [H]; 362.5
C-O: C#CCC(=O)N[CH2] + [OH]; 387.2
C-H: C#CCC(=O)N[CH]O + [H]; 402.4
C-N: C#CC[C]=O + [NH]CO; 420.8
C-N: C#CCC([NH])=O + [CH2]O; 420.9
O-H: C#CCC(=O)NC[O] + [H]; 450.4
N-H: C#CCC(=O)[N]CO + [H]; 465.0
C-C: [C]#C + [CH2]C(=O)NCO; 509.1
C-H: [C]#CCC(=O)NCO + [H]; 559.5

## N#CC=CCC1CC1

C-H: N#CC=C[CH]C1CC1 + [H]; 339.0
C-C: [CH2]C=CC#N + [CH]1CC1; 343.9
C-C: [CH]=CC#N + [CH2]C1CC1; 427.7
C-H: N#C[C]=CCC1CC1 + [H]; 445.7
C-H: N#CC=CC[C]1CC1 + [H]; 446.5
C-H: N#CC=CCC1[CH]C1 + [H]; 455.4
C-H: N#CC=[C]CC1CC1 + [H]; 459.3
C-C: [C]#N + [CH]=CCC1CC1; 559.0

## c1ccc(-c2ccc3ccccc3n2)cc1

C-H: [c]1ccccc1-c1ccc2ccccc2n1 + [H]; 465.1
C-H: [c]1cc2ccccc2nc1-c1ccccc1 + [H]; 466.7
C-H: [c]1cc(-c2ccccc2)nc2ccccc12 + [H]; 470.0
C-H: [c]1cccc(-c2ccc3ccccc3n2)c1 + [H]; 470.7
C-H: [c]1ccc2ccc(-c3ccccc3)nc2c1 + [H]; 471.4
C-H: [c]1cccc2nc(-c3ccccc3)ccc12 + [H]; 471.9
C-H: [c]1ccc(-c2ccc3ccccc3n2)cc1 + [H]; 472.0
C-H: [c]1ccc2nc(-c3ccccc3)ccc2c1 + [H]; 472.9
C-C: [c]1ccccc1 + [c]1ccc2ccccc2n1; 474.0
C-H: [c]1cccc2ccc(-c3ccccc3)nc12 + [H]; 480.5

## CC#CC=CC=NC#N

C-H: [CH2]C#CC=CC=NC#N + [H]; 361.4
C-H: CC#CC=C[C]=NC#N + [H]; 417.4
C-H: CC#C[C]=CC=NC#N + [H]; 422.9
C-N: CC#CC=CC=[N] + [C]#N; 437.5
C-H: CC#CC=[C]C=NC#N + [H]; 447.9
C-C: [CH]=CC#CC + [CH]=NC#N; 477.3
C-C: [C]#CC + [CH]=CC=NC#N; 586.1

## OCc1ccc(CO)cc1

C-O: [OH] + [CH2]c1ccc(CO)cc1; 339.2
C-H: O[CH]c1ccc(CO)cc1 + [H]; 347.1
C-C: [CH2]O + OCc1cc[c]cc1; 415.2
O-H: [O]Cc1ccc(CO)cc1 + [H]; 439.4
C-H: OCc1[c]cc(CO)cc1 + [H]; 473.8

## CN(C)C1CCCCC1c1ccccc1

C-N: [CH3] + C[N]C1CCCCC1c1ccccc1; 315.9
C-N: C[N]C + [CH]1CCCCC1c1ccccc1; 322.3
C-H: CN(C)C1CCCC[C]1c1ccccc1 + [H]; 365.5
C-H: [CH2]N(C)C1CCCCC1c1ccccc1 + [H]; 377.1
C-H: CN(C)[C]1CCCCC1c1ccccc1 + [H]; 387.3
C-H: CN(C)C1C[CH]CCC1c1ccccc1 + [H]; 413.6
C-H: CN(C)C1[CH]CCCC1c1ccccc1 + [H]; 413.6
C-H: CN(C)C1CCC[CH]C1c1ccccc1 + [H]; 413.7
C-H: CN(C)C1CC[CH]CC1c1ccccc1 + [H]; 414.3
C-C: CN(C)C1[CH]CCCC1 + [c]1ccccc1; 424.0
C-H: CN(C)C1CCCCC1c1c[c]ccc1 + [H]; 469.7
C-H: CN(C)C1CCCCC1c1[c]cccc1 + [H]; 469.8
C-H: CN(C)C1CCCCC1c1cc[c]cc1 + [H]; 471.9

## COC(=O)c1nc(CO)c[nH]1

C-H: COC(=O)c1nc([CH]O)c[nH]1 + [H]; 348.8
C-O: [CH2]c1c[nH]c(C(=O)OC)n1 + [OH]; 350.6
C-O: [CH3] + [O]C(=O)c1nc(CO)c[nH]1; 377.7
N-H: COC(=O)C1=NC(CO)=C[N]1 + [H]; 415.1
C-H: [CH2]OC(=O)c1nc(CO)c[nH]1 + [H]; 416.2
C-O: C[O] + O=[C]c1nc(CO)c[nH]1; 425.6
O-H: COC(=O)c1nc(C[O])c[nH]1 + [H]; 441.5
C-C: COC(=O)c1n[c]c[nH]1 + [CH2]O; 443.8
C-C: CO[C]=O + OCc1c[nH][c]n1; 469.1
C-H: COC(=O)c1nc(CO)[c][nH]1 + [H]; 505.5

## C1NC2COCNC2N1

C-H: [CH]1NC2COCNC2N1 + [H]; 383.6
C-H: [CH]1NC2NCNC2CO1 + [H]; 391.9
C-H: C1N[C]2NCOCC2N1 + [H]; 392.3
C-H: C1N[C]2COCNC2N1 + [H]; 394.8
N-H: C1[N]C2COCNC2N1 + [H]; 395.9
C-H: [CH]1OCNC2NCNC12 + [H]; 400.2
N-H: C1[N]C2NCOCC2N1 + [H]; 400.8
N-H: C1NC2COC[N]C2N1 + [H]; 413.1